Proton affinities, calculated (isolated molecules, 298.15 K, ±0.5 kcal/mol):

CC(=O)c1ncncn1:

| ion formed | atom | proton affinity (kcal/mol) |
| --- | --- | --- |
| CC(=O)c1ncnc[nH+]1 | N | 208.0 |
| CC(=O)c1nc[nH+]cn1 | N | 199.5 |
| CC(=[OH+])c1ncncn1 | O | 198.3 |

O=CC1CC(S)CO1:

| ion formed | atom | proton affinity (kcal/mol) |
| --- | --- | --- |
| O=CC1CC(S)C[OH+]1 | O | 197.2 |
| O=CC1CC([SH2+])CO1 | S | 196.1 |
| [OH+]=CC1CC(S)CO1 | O | 195.0 |

On1cccc1:

| ion formed | atom | proton affinity (kcal/mol) |
| --- | --- | --- |
| [OH2+]n1cccc1 | O | 165.7 |